Conformers of N#Cc1cc2c(cc1CN)CS[C@](S)(/C=N\O)C2(N)N (computed, isolated molecules, atoms numbered as in the SMILES, hydrogens last, ±0.1 kcal/mol)

conformer: shape, energy above the lowest (kcal/mol)
- 1: C7-C8-C9-N10 -16°; C8-C9-N10-H25 169°; S12-C13-S14-H29 -86°; S12-C13-C15-N16 60°; C15-N16-O17-H31 -180°, 0.00
- 2: C7-C8-C9-N10 -97°; C8-C9-N10-H25 -67°; S12-C13-S14-H29 79°; S12-C13-C15-N16 -112°; C15-N16-O17-H31 179°; hydrogen bond N19-H···O17 2.10 Å, 0.56
- 3: C7-C8-C9-N10 2°; C8-C9-N10-H25 -62°; S12-C13-S14-H29 33°; S12-C13-C15-N16 149°; C15-N16-O17-H31 -173°, 1.67
- 4: C7-C8-C9-N10 -110°; C8-C9-N10-H25 50°; S12-C13-S14-H29 -96°; S12-C13-C15-N16 160°; C15-N16-O17-H31 -179°, 2.17
- 5: C7-C8-C9-N10 105°; C8-C9-N10-H25 171°; S12-C13-S14-H29 -81°; S12-C13-C15-N16 59°; C15-N16-O17-H31 179°, 2.33